Relaxed molecules, calculated positions (Å). Atoms in the order of the SMILES, hydrogens last

C[C@@H]1NC(=O)[C@H]1N

15
C[C@@H]1NC(=O)[C@H]1N
C 1.568 -0.687 0.892
C 0.344 0.140 0.589
N -0.936 -0.425 1.043
C -1.556 -0.345 -0.175
O -2.695 -0.506 -0.531
C -0.233 0.088 -0.850
N -0.177 1.308 -1.614
H 1.773 -0.712 1.962
H 1.429 -1.710 0.545
H 2.438 -0.262 0.393
H 0.475 1.176 0.911
H -1.327 -0.530 1.965
H 0.204 -0.726 -1.428
H -0.731 2.029 -1.171
H -0.575 1.160 -2.532

C=C(C)[SiH2]CCO

19
C=C(C)[SiH2]CCO
C 1.964 -0.179 1.126
C 0.678 -0.541 1.008
C 0.284 -1.987 0.860
Si -0.656 0.767 0.977
C -1.492 0.850 -0.699
C -0.534 1.074 -1.868
O 0.302 -0.046 -2.113
H 2.255 0.856 1.238
H 2.762 -0.915 1.125
H -0.259 -2.149 -0.072
H -0.376 -2.291 1.674
H 1.158 -2.639 0.865
H -0.018 2.069 1.272
H -1.670 0.468 2.013
H -2.063 -0.064 -0.880
H -2.217 1.670 -0.664
H 0.066 1.975 -1.702
H -1.093 1.223 -2.790
H 0.907 -0.136 -1.372